**Isomers of C10H10F2, computed (gas phase, 298.15 K, ±0.9 kJ/mol)**

| isomer | ΔH relative to the lowest isomer listed (kJ/mol) |
| --- | --- |
| CC#C/C=C/C=C/C=C/C(F)F | 0 |
| CC#C/C=C/C=C\C=C\C(F)F | 6 |
| CC#C/C=C/C=C/C=C\C(F)F | 8 |
| CC#C/C=C/C=C\C=C/C(F)F | 16 |